**Computed reaction enthalpies from bond strengths (gas phase, 298.15 K, bond dissociation enthalpies in kJ/mol, ±2 kJ/mol)**

CN(C)c1ccc(C(N)=O)nc1 + hydrogen peroxide (OO) -> CN(C)c1ccc(C(=O)O)nc1 + hydroxylamine (NO): ΔH -92.8 kJ/mol
  broken: C-N in CN(C)c1ccc(C(N)=O)nc1 433.5, O-O in hydrogen peroxide (OO) 209.5
  formed: C-O in CN(C)c1ccc(C(=O)O)nc1 469.9, N-O in hydroxylamine (NO) 265.9